Conformers (calculated, gas phase, atoms numbered as in the SMILES, hydrogens last, ±0.4 kJ/mol)

NC(=O)[C@@H]1N[C@H]2SN(C(=O)O[C@H](F)C(=O)O)C[C@@H]21

conformer  shape                                                                                                                               relative energy (kJ/mol)
1          H19-N1-C2-O3 -3°; N1-C2-C4-N5 174°; S7-N8-C9-O10 -173°; N8-C9-O11-C12 -180°; C9-O11-C12-F13 74°                                     0.00
2          H19-N1-C2-O3 -6°; N1-C2-C4-N5 177°; S7-N8-C9-O10 -178°; N8-C9-O11-C12 166°; C9-O11-C12-F13 -153°; hydrogen bond O16-H···O10 1.78 Å  0.97
3          H19-N1-C2-O3 -6°; N1-C2-C4-N5 176°; S7-N8-C9-O10 0°; N8-C9-O11-C12 170°; C9-O11-C12-F13 -154°; hydrogen bond O16-H···O10 1.79 Å     1.44
4          H19-N1-C2-O3 -6°; N1-C2-C4-N5 177°; S7-N8-C9-O10 6°; N8-C9-O11-C12 -167°; C9-O11-C12-F13 54°; hydrogen bond O16-H···O10 1.70 Å      3.02
5          H19-N1-C2-O3 -5°; N1-C2-C4-N5 175°; S7-N8-C9-O10 4°; N8-C9-O11-C12 -174°; C9-O11-C12-F13 -172°                                      4.09

NC(=O)[C@@H]1NCC[C@@H](C(=O)Oc2cc3cnncc3cn2)CN1

conformer  shape                                                                                                                                 relative energy (kJ/mol)
1          H24-N1-C2-O3 -179°; N1-C2-C4-N5 154°; C7-C8-C9-O10 107°; C8-C9-O11-C12 167°; C9-O11-C12-C13 113°; hydrogen bond N5-H···O3 2.16 Å      0.00
2          H24-N1-C2-O3 -172°; N1-C2-C4-N5 -23°; C7-C8-C9-O10 -107°; C8-C9-O11-C12 -168°; C9-O11-C12-C13 -109°; hydrogen bond N23-H···O3 2.17 Å  0.24
3          H24-N1-C2-O3 -2°; N1-C2-C4-N5 145°; C7-C8-C9-O10 12°; C8-C9-O11-C12 -168°; C9-O11-C12-C13 -111°                                       1.62
4          H24-N1-C2-O3 -162°; N1-C2-C4-N5 -50°; C7-C8-C9-O10 32°; C8-C9-O11-C12 -175°; C9-O11-C12-C13 -44°; hydrogen bond N23-H···O3 2.11 Å     2.91
5          H24-N1-C2-O3 -162°; N1-C2-C4-N5 -50°; C7-C8-C9-O10 29°; C8-C9-O11-C12 -174°; C9-O11-C12-C13 -72°; hydrogen bond N23-H···O3 2.12 Å     2.94

NC(=O)[C@@H]1NCC[C@H](C(=O)Oc2cc3cnncc3cn2)CN1

conformer  shape                                                                                                                               relative energy (kJ/mol)
1          H24-N1-C2-O3 172°; N1-C2-C4-N5 145°; C7-C8-C9-O10 -15°; C8-C9-O11-C12 168°; C9-O11-C12-C13 111°; hydrogen bond N5-H···O3 2.19 Å     0.00
2          H24-N1-C2-O3 -172°; N1-C2-C4-N5 -31°; C7-C8-C9-O10 -3°; C8-C9-O11-C12 -173°; C9-O11-C12-C13 -107°; hydrogen bond N23-H···O3 2.11 Å  3.94
3          H24-N1-C2-O3 171°; N1-C2-C4-N5 146°; C7-C8-C9-O10 134°; C8-C9-O11-C12 173°; C9-O11-C12-C13 111°; hydrogen bond N5-H···O3 2.19 Å     4.33
4          H24-N1-C2-O3 1°; N1-C2-C4-N5 137°; C7-C8-C9-O10 -101°; C8-C9-O11-C12 -172°; C9-O11-C12-C13 -81°                                     6.00
5          H24-N1-C2-O3 0°; N1-C2-C4-N5 138°; C7-C8-C9-O10 -19°; C8-C9-O11-C12 178°; C9-O11-C12-C13 -38°                                       6.06

NC(=O)[C@@H]1NCC[C@@H](O)O1

conformer  shape                                                                                         relative energy (kJ/mol)
1          H11-N1-C2-O3 171°; N1-C2-C4-N5 129°; C7-C8-O9-H20 -179°; C2 on C4 equatorial; O9 on C8 axial  0.00
2          H11-N1-C2-O3 -11°; N1-C2-C4-N5 88°; C7-C8-O9-H20 180°; C2 on C4 equatorial; O9 on C8 axial    4.40
3          H11-N1-C2-O3 6°; N1-C2-C4-N5 -24°; C7-C8-O9-H20 -180°; C2 on C4 equatorial; O9 on C8 axial    5.68
4          H11-N1-C2-O3 12°; N1-C2-C4-N5 179°; C7-C8-O9-H20 34°; C2 on C4 equatorial; O9 on C8 axial     13.39
5          H11-N1-C2-O3 -5°; N1-C2-C4-N5 158°; C7-C8-O9-H20 -180°; C2 on C4 axial; O9 on C8 equatorial   15.22